## Bonds broken and formed (computed, gas phase, 298.15 K, bond dissociation enthalpies in kJ/mol, ±2 kJ/mol)

CSc1ncccc1C1CC1 + Br (hydrogen bromide) → CBr (bromomethane) + Sc1ncccc1C1CC1: ΔH 19.2 kJ/mol
  broken: C-S in CSc1ncccc1C1CC1 314.3, Br-H in Br (hydrogen bromide) 364.7
  formed: C-Br in CBr (bromomethane) 293.5, S-H in Sc1ncccc1C1CC1 366.3